Bond strengths (calculated, gas phase, 298.15 K, from a machine-learned potential, ±0.02 eV)

OCCC1CCCSC1

bond: radicals formed, bond dissociation enthalpy (eV)
C-C: [CH2]O + [CH2]C1CCCSC1, 3.732
C-C: [CH2]CO + [CH]1CCCSC1, 3.794
C-H: OCCC1CC[CH]SC1 + hydrogen atom ([H]), 4.043
C-H: OCCC1[CH]SCCC1 + hydrogen atom ([H]), 4.047
C-O: hydroxyl radical ([OH]) + [CH2]CC1CCCSC1, 4.050
C-H: O[CH]CC1CCCSC1 + hydrogen atom ([H]), 4.092
C-H: OCC[C]1CCCSC1 + hydrogen atom ([H]), 4.146
C-H: OCCC1C[CH]CSC1 + hydrogen atom ([H]), 4.251
C-H: OCCC1[CH]CCSC1 + hydrogen atom ([H]), 4.296
C-H: OC[CH]C1CCCSC1 + hydrogen atom ([H]), 4.304
O-H: [O]CCC1CCCSC1 + hydrogen atom ([H]), 4.576

OCCC1CCNC1

C-C: [CH2]O + [CH2]C1CCNC1, 3.878
C-C: [CH2]CO + [CH]1CCNC1, 3.893
C-H: OCCC1C[CH]NC1 + hydrogen atom ([H]), 3.965
C-H: O[CH]CC1CCNC1 + hydrogen atom ([H]), 4.021
C-H: OCCC1[CH]NCC1 + hydrogen atom ([H]), 4.031
N-H: OCCC1CC[N]C1 + hydrogen atom ([H]), 4.099
C-H: OCCC1[CH]CNC1 + hydrogen atom ([H]), 4.199
C-O: hydroxyl radical ([OH]) + [CH2]CC1CCNC1, 4.217
C-H: OCC[C]1CCNC1 + hydrogen atom ([H]), 4.236
C-H: OC[CH]C1CCNC1 + hydrogen atom ([H]), 4.303
O-H: [O]CCC1CCNC1 + hydrogen atom ([H]), 4.687

OCCC1CCNCC1

C-C: [CH2]O + [CH2]C1CCNCC1, 3.750
C-C: [CH2]CO + [CH]1CCNCC1, 3.848
C-H: OCCC1C[CH]NCC1 + hydrogen atom ([H]), 3.995
C-O: hydroxyl radical ([OH]) + [CH2]CC1CCNCC1, 4.064
C-H: O[CH]CC1CCNCC1 + hydrogen atom ([H]), 4.124
N-H: OCCC1CC[N]CC1 + hydrogen atom ([H]), 4.153
C-H: OCC[C]1CCNCC1 + hydrogen atom ([H]), 4.233
C-H: OC[CH]C1CCNCC1 + hydrogen atom ([H]), 4.339
C-H: OCCC1[CH]CNCC1 + hydrogen atom ([H]), 4.360
O-H: [O]CCC1CCNCC1 + hydrogen atom ([H]), 4.551